**Reaction enthalpies from bond strengths (computed, isolated molecules, 298.15 K, bond dissociation enthalpies in kJ/mol, ±2 kJ/mol)**

CCCNC(=O)OCCN + chloromethane, CCl -> propane, CCC + NCCOC(=O)NCCl; broken C-C in CCCNC(=O)OCCN 348.2, C-Cl in chloromethane, CCl 349.7; formed C-C in propane, CCC 372.4, C-Cl in NCCOC(=O)NCCl 330.8; ΔH 697.9 - 703.2 = -5.3 kJ/mol